Deprotonation enthalpies of C=Cc1cc(Cl)[nH]n1, calculated (gas phase, 298.15 K, ±0.5 kcal/mol):

| ion formed | atom | deprotonation enthalpy (kcal/mol) |
| --- | --- | --- |
| C=Cc1cc(Cl)[n-]n1 | N | 339.4 |